**Conformers, computed (gas phase, atoms numbered as in the SMILES, hydrogens last, ±0.1 kcal/mol)**

C#C[C@H](OC)c1cc(C(=O)CC)c(/C=N\c2cnnnc2)[nH]1:

| conformer | shape | relative energy (kcal/mol) |
| --- | --- | --- |
| 1 | C2-C3-O4-C5 -61°; C2-C3-C6-C7 -177°; C7-C8-C9-O10 -178°; C8-C9-C11-C12 -179°; C8-C13-C14-N15 180° | 0.00 |
| 2 | C2-C3-O4-C5 66°; C2-C3-C6-C7 179°; C7-C8-C9-O10 179°; C8-C9-C11-C12 -179°; C8-C13-C14-N15 180° | 0.40 |
| 3 | C2-C3-O4-C5 -54°; C2-C3-C6-C7 -23°; C7-C8-C9-O10 173°; C8-C9-C11-C12 -78°; C8-C13-C14-N15 163° | 2.49 |
| 4 | C2-C3-O4-C5 162°; C2-C3-C6-C7 -86°; C7-C8-C9-O10 -178°; C8-C9-C11-C12 -82°; C8-C13-C14-N15 -159° | 3.75 |

C#C[C@H](O[C@]1(CN)CCCSC1)c1ccnc(NC)n1:

| conformer | shape | relative energy (kcal/mol) |
| --- | --- | --- |
| 1 | C2-C3-O4-C5 99°; C3-O4-C5-C6 63°; O4-C5-C6-N7 51°; C5-C6-N7-H25 -60°; C2-C3-C13-C14 26°; O4 on C5 axial; C6 on C5 equatorial; hydrogen bond N7-H···N20 2.19 Å | 0.00 |
| 2 | C2-C3-O4-C5 135°; C3-O4-C5-C6 62°; O4-C5-C6-N7 61°; C5-C6-N7-H25 -179°; C2-C3-C13-C14 67°; O4 on C5 axial; C6 on C5 equatorial | 0.67 |
| 3 | C2-C3-O4-C5 164°; C3-O4-C5-C6 -44°; O4-C5-C6-N7 93°; C5-C6-N7-H25 175°; C2-C3-C13-C14 62°; O4 on C5 axial; C6 on C5 equatorial; hydrogen bond N7-H···N20 2.20 Å | 1.97 |
| 4 | C2-C3-O4-C5 145°; C3-O4-C5-C6 -67°; O4-C5-C6-N7 -55°; C5-C6-N7-H25 57°; C2-C3-C13-C14 -90°; O4 on C5 equatorial; C6 on C5 axial | 2.55 |
| 5 | C2-C3-O4-C5 -77°; C3-O4-C5-C6 -80°; O4-C5-C6-N7 -48°; C5-C6-N7-H25 -67°; C2-C3-C13-C14 15°; O4 on C5 equatorial; C6 on C5 axial | 2.62 |

C#C[C@H](O[C@@]1(CN)CCCSC1)c1ccnc(NC)n1:

| conformer | shape | relative energy (kcal/mol) |
| --- | --- | --- |
| 1 | C2-C3-O4-C5 165°; C3-O4-C5-C6 -156°; O4-C5-C6-N7 63°; C5-C6-N7-H25 -49°; C2-C3-C13-C14 56°; O4 on C5 equatorial; C6 on C5 axial | 0.00 |
| 2 | C2-C3-O4-C5 116°; C3-O4-C5-C6 -64°; O4-C5-C6-N7 82°; C5-C6-N7-H25 90°; C2-C3-C13-C14 94°; O4 on C5 equatorial; C6 on C5 axial | 0.58 |
| 3 | C2-C3-O4-C5 135°; C3-O4-C5-C6 -66°; O4-C5-C6-N7 -51°; C5-C6-N7-H25 -179°; C2-C3-C13-C14 86° | 1.21 |
| 4 | C2-C3-O4-C5 106°; C3-O4-C5-C6 67°; O4-C5-C6-N7 -85°; C5-C6-N7-H25 167°; C2-C3-C13-C14 -134°; O4 on C5 equatorial; C6 on C5 axial | 1.29 |
| 5 | C2-C3-O4-C5 75°; C3-O4-C5-C6 38°; O4-C5-C6-N7 -87°; C5-C6-N7-H25 -72°; C2-C3-C13-C14 50°; O4 on C5 equatorial; C6 on C5 axial | 1.30 |

C#C[C@H](O[C@H]1CN[C@H](O)C1)[C@]1(OC)CN1:

| conformer | shape | relative energy (kcal/mol) |
| --- | --- | --- |
| 1 | C2-C3-O4-C5 68°; C3-O4-C5-C6 79°; N7-C8-O9-H23 47°; C2-C3-C11-O12 -61°; C3-C11-O12-C13 105° | 0.00 |
| 2 | C2-C3-O4-C5 164°; C3-O4-C5-C6 103°; N7-C8-O9-H23 45°; C2-C3-C11-O12 -164°; C3-C11-O12-C13 84° | 1.49 |
| 3 | C2-C3-O4-C5 102°; C3-O4-C5-C6 -179°; N7-C8-O9-H23 -35°; C2-C3-C11-O12 -59°; C3-C11-O12-C13 104° | 1.95 |
| 4 | C2-C3-O4-C5 87°; C3-O4-C5-C6 -66°; N7-C8-O9-H23 44°; C2-C3-C11-O12 -56°; C3-C11-O12-C13 106° | 2.38 |
| 5 | C2-C3-O4-C5 105°; C3-O4-C5-C6 -177°; N7-C8-O9-H23 47°; C2-C3-C11-O12 -54°; C3-C11-O12-C13 -75° | 2.62 |